Calculated molecules in contact (isolated molecules, best geometry found, against the relaxed molecules far apart, machine-learned potential, ±0.4 kJ/mol)

pair	interaction energy (kJ/mol)
N#CNC(N)=O with CNC(C)=O (N-methylacetamide)	-52.7